**Calculated reaction thermochemistry (isolated molecules, 298.15 K, ±0.9 kcal/mol)**

| reaction | heat of reaction (kcal/mol) |
| --- | --- |
| C#Cc1cccc(C=CP(C)C)c1 + O[N+](=O)[O-] (nitric acid) ⇌ C#Cc1cc(C=CP(C)C)ccc1[N+](=O)[O-] + O (water) | -25.4 |